Conformers (computed, gas phase, atoms numbered as in the SMILES, hydrogens last, machine-learned potential, ±0.4 kJ/mol)

**C#CCNC(=O)[C@@H](N)c1ccc(C)cc1**

conformer: shape, relative energy (kJ/mol)
1: C2-C3-N4-C5 -158°; C3-N4-C5-O6 3°; N4-C5-C7-N8 -23°; C5-C7-N8-H21 169°; C5-C7-C9-C10 -96°, 0.00
2: C2-C3-N4-C5 -171°; C3-N4-C5-O6 4°; N4-C5-C7-N8 -23°; C5-C7-N8-H21 -73°; C5-C7-C9-C10 -95°, 0.23
3: C2-C3-N4-C5 178°; C3-N4-C5-O6 4°; N4-C5-C7-N8 -23°; C5-C7-N8-H21 169°; C5-C7-C9-C10 83°, 0.33
4: C2-C3-N4-C5 122°; C3-N4-C5-O6 7°; N4-C5-C7-N8 -23°; C5-C7-N8-H21 -74°; C5-C7-C9-C10 85°, 0.72
5: C2-C3-N4-C5 -177°; C3-N4-C5-O6 -2°; N4-C5-C7-N8 -146°; C5-C7-N8-H21 -39°; C5-C7-C9-C10 -83°, 1.85

**C#CCNC(=O)[C@@H](N)c1ccccc1**

1: C2-C3-N4-C5 145°; C3-N4-C5-O6 5°; N4-C5-C7-N8 -23°; C5-C7-N8-H20 166°; C5-C7-C9-C10 86°, 0.00
2: C2-C3-N4-C5 171°; C3-N4-C5-O6 -1°; N4-C5-C7-N8 -149°; C5-C7-N8-H20 -156°; C5-C7-C9-C10 94°, 1.13
3: C2-C3-N4-C5 180°; C3-N4-C5-O6 -2°; N4-C5-C7-N8 -147°; C5-C7-N8-H20 -157°; C5-C7-C9-C10 95°, 1.16
4: C2-C3-N4-C5 147°; C3-N4-C5-O6 0°; N4-C5-C7-N8 -151°; C5-C7-N8-H20 -156°; C5-C7-C9-C10 94°, 1.58
5: C2-C3-N4-C5 -176°; C3-N4-C5-O6 -5°; N4-C5-C7-N8 11°; C5-C7-N8-H20 -159°; C5-C7-C9-C10 -50°, 5.28